## Calculated bond strengths (isolated molecules, 298.15 K, some bonds left out, ±0.5 kcal/mol)

### COC(=O)C=C=CC#N

bond	radicals formed	bond dissociation enthalpy (kcal/mol)
C-C	[CH]=C=CC(=O)OC + [C]#N	106.3
C-O	C[O] + N#CC=C=C[C]=O	101.0
C-H	[CH2]OC(=O)C=C=CC#N + [H]	99.8
C-H	COC(=O)[C]=C=CC#N + [H]	90.6
C-H	COC(=O)C=C=[C]C#N + [H]	86.3
C-C	CO[C]=O + [CH]=C=CC#N	79.5

### COCC=C=CC1CO1

bond	radicals formed	bond dissociation enthalpy (kcal/mol)
C-H	COCC=C=CC1[CH]O1 + [H]	103.7
C-H	COCC=C=C[C]1CO1 + [H]	97.4
C-H	[CH2]OCC=C=CC1CO1 + [H]	96.4
C-H	COCC=C=[C]C1CO1 + [H]	90.7
C-H	COC[C]=C=CC1CO1 + [H]	88.8
C-C	[CH]=C=CCOC + [CH]1CO1	86.4
C-O	[CH3] + [O]CC=C=CC1CO1	84.1
C-H	CO[CH]C=C=CC1CO1 + [H]	83.9
C-C	[CH2]OC + [CH]=C=CC1CO1	74.9
C-O	C[O] + [CH2]C=C=CC1CO1	72.5

### CS(=O)C=C=CCF

bond	radicals formed	bond dissociation enthalpy (kcal/mol)
C-H	[CH2]S(=O)C=C=CCF + [H]	101.7
C-F	[CH2]C=C=CS(C)=O + [F]	97.5
C-H	CS(=O)[C]=C=CCF + [H]	93.0
C-H	CS(=O)C=C=[C]CF + [H]	89.7
C-H	CS(=O)C=C=C[CH]F + [H]	85.8
C-C	[CH]=C=CS(C)=O + [CH2]F	79.8
C-S	[CH3] + O=[S]C=C=CCF	51.6
C-S	C[S]=O + [CH]=C=CCF	41.7